Distorted molecules, calculated positions (Å) and forces (kcal/mol/Å, ±0.2). Atoms in the order of the SMILES, hydrogens last

## C=C(CC#N)CO/C=C\c1ccc(F)cc1

Energy above the relaxed shape: 185.2 kcal/mol

28
positions, forces
C -2.752 2.061 1.811 -16.5 96.0 50.6
C -2.202 0.991 1.419 147.0 -11.0 60.9
C -0.842 0.672 1.951 72.7 -70.6 -4.4
C -0.696 -0.801 2.441 -19.6 -73.0 32.9
N -0.696 -1.948 2.830 3.4 113.5 -40.0
C -2.561 0.045 0.535 -201.1 -147.2 -139.1
O -1.687 -0.448 -0.544 -5.7 -42.1 95.9
C -1.269 0.541 -1.211 69.9 116.5 -147.4
C -0.006 0.790 -1.866 -143.4 -106.4 149.6
C 0.966 -0.036 -1.441 217.0 -149.5 39.1
C 1.031 -1.472 -0.703 193.6 160.9 -106.9
C 2.350 -2.075 -0.430 -231.7 -28.8 51.0
C 3.438 -1.537 -0.790 131.6 -162.2 79.4
F 4.592 -2.269 -0.547 -9.8 17.4 0.6
C 3.471 -0.585 -1.566 127.1 274.0 -185.4
C 2.468 0.285 -1.843 -167.0 5.9 3.9
H -2.329 2.804 2.547 -9.3 -30.2 -19.5
H -3.652 2.308 1.381 -48.2 19.0 -18.1
H -0.522 1.269 2.770 2.6 16.1 14.0
H 0.039 0.645 1.190 -39.4 15.0 17.3
H -3.057 -1.002 0.967 41.1 62.0 -13.8
H -3.588 0.445 -0.088 58.2 -19.1 33.1
H -2.015 1.195 -1.638 -19.6 9.4 9.9
H 0.098 1.443 -2.572 9.5 93.0 -84.9
H 0.242 -1.787 -0.324 -158.3 -77.4 74.4
H 2.190 -2.935 0.171 16.5 -17.8 7.8
H 4.550 -0.074 -2.036 -64.1 -49.3 36.3
H 2.302 1.204 -2.440 43.4 -14.3 3.0

## C=C[C@@H](O/C=C\O)C1CC1

Energy above the relaxed shape: 230.7 kcal/mol

22
positions, forces
C -1.577 -0.344 -2.282 -11.2 337.5 -92.9
C -1.109 0.626 -1.448 32.0 -68.1 16.0
C -0.362 0.211 -0.194 -127.0 -129.5 -45.8
O 0.882 0.413 -0.129 211.3 50.4 -27.7
C 1.607 -0.251 -1.103 175.7 -36.9 100.4
C 3.124 -0.598 -0.800 -179.9 -8.7 -225.3
O 3.652 -0.483 0.289 16.4 63.3 194.4
C -0.885 0.816 0.990 -47.0 -342.5 68.7
C -0.601 -0.205 2.287 -48.9 313.4 53.2
C -1.885 -0.102 1.842 -142.2 64.5 -33.9
H -2.211 0.216 -3.115 30.1 -48.3 28.1
H -1.742 -1.188 -2.013 -32.3 -238.6 65.3
H -1.037 1.669 -1.511 -11.8 33.2 -28.6
H -0.276 -1.055 -0.313 -44.4 52.0 23.2
H 1.415 -0.117 -2.068 -27.7 9.0 -87.1
H 3.772 -1.089 -1.725 -41.4 30.3 61.3
H 2.975 0.100 0.903 54.4 -48.4 -44.0
H -0.885 1.710 1.069 2.6 253.6 35.6
H -0.263 0.812 3.331 -26.2 -71.3 -60.7
H -0.006 -0.866 2.464 152.4 -178.7 21.8
H -2.306 -0.967 1.264 4.7 23.5 15.4
H -2.766 0.617 2.444 60.1 -59.8 -37.3

## CS(=O)(=O)OCC(=O)OCCc1ccccc1

Energy above the relaxed shape: 13.7 kcal/mol

31
positions, forces
C 0.865 -4.021 -1.209 0.2 -0.5 -0.5
S -0.356 -2.974 -1.906 4.3 -0.4 0.2
O 0.155 -1.648 -2.038 -1.0 0.6 -0.7
O -0.945 -3.635 -3.016 -0.6 0.3 0.7
O -1.453 -2.968 -0.745 0.4 5.0 6.5
C -1.735 -1.739 -0.088 -32.8 0.5 -23.1
C -0.786 -1.323 0.921 170.0 -115.0 44.1
O 0.286 -2.046 1.203 -101.8 64.8 -30.3
O -1.021 -0.238 1.524 -31.9 49.2 11.7
C -0.057 0.312 2.446 6.1 -2.8 3.6
C 1.125 0.923 1.711 0.6 -1.7 -2.5
C 0.697 1.919 0.669 -0.4 0.7 -0.2
C 0.375 3.229 1.024 -0.1 0.3 0.4
C -0.072 4.134 0.068 0.0 0.0 0.1
C -0.203 3.737 -1.259 0.1 0.2 0.0
C 0.118 2.435 -1.623 0.1 -0.2 0.8
C 0.565 1.531 -0.664 0.3 -0.6 -0.5
H 0.404 -4.984 -1.010 0.1 0.2 -0.1
H 1.233 -3.560 -0.300 -0.8 1.0 0.8
H 1.645 -4.121 -1.960 -0.3 0.0 -0.1
H -1.811 -0.918 -0.797 -4.4 -0.3 -4.5
H -2.697 -1.876 0.399 -3.7 -0.6 -3.6
H 0.266 -0.472 3.128 -0.8 -0.7 -1.9
H -0.617 1.069 2.987 -1.3 -0.2 -1.5
H 1.709 0.126 1.253 -1.0 0.1 0.7
H 1.758 1.404 2.461 -0.8 -0.1 0.6
H 0.479 3.544 2.055 0.0 -0.1 -0.3
H -0.313 5.147 0.358 0.1 -0.1 -0.1
H -0.547 4.441 -2.003 -0.1 0.0 -0.1
H 0.023 2.118 -2.652 0.0 -0.1 -0.3
H 0.814 0.519 -0.960 -0.1 0.1 0.2

## CO/C(CCO)=N/COC(F)(F)F

Energy above the relaxed shape: 196.5 kcal/mol

23
positions, forces
C 0.097 -2.295 -1.679 -27.7 59.0 -126.8
O 0.969 -1.484 -1.104 27.6 104.9 162.2
C 0.366 -0.726 0.098 -31.0 -67.4 -100.4
C 1.464 0.012 0.752 -15.1 72.3 10.4
C 1.925 1.359 -0.174 -64.2 -101.1 -45.2
O 2.805 0.758 -1.230 -62.4 24.9 20.1
N -0.939 -0.928 0.152 108.6 15.9 -0.8
C -1.385 -0.154 1.240 -62.8 -192.3 138.5
O -1.176 1.091 1.164 -29.2 187.6 -57.3
C -2.152 1.646 0.342 -5.8 265.9 649.0
F -2.180 3.010 0.402 53.9 9.2 12.7
F -3.551 1.584 1.076 51.3 -36.8 -17.8
F -2.308 1.369 -0.644 -77.2 -226.0 -625.4
H 0.815 -2.543 -2.401 0.5 -54.7 -42.8
H -0.624 -1.652 -2.278 2.3 -21.7 16.9
H -0.419 -3.022 -1.203 -24.4 -51.6 47.0
H 2.295 -0.715 0.696 -1.6 19.9 20.0
H 1.159 0.621 1.740 17.3 -53.6 -40.3
H 0.883 1.903 -0.485 65.7 -26.1 5.8
H 2.468 1.895 0.513 34.7 36.6 21.1
H 2.187 0.092 -1.636 24.5 17.3 8.9
H -0.729 -0.397 2.321 -49.6 -4.4 -63.2
H -2.560 -0.462 1.358 64.6 22.4 7.3

## S[C@@H](Br)CCOc1ccccc1

Energy above the relaxed shape: 28.2 kcal/mol

23
positions, forces
S 4.225 -1.693 1.395 -4.3 4.0 8.9
C 2.934 -0.833 0.542 -19.0 77.4 76.9
Br 3.660 0.744 -0.520 -7.3 -17.2 6.0
C 1.983 -1.645 -0.224 3.3 -3.0 -36.5
C 0.800 -0.897 -0.804 -6.2 28.6 40.4
O 0.120 -0.354 0.388 28.1 -43.3 -24.8
C -1.018 0.273 0.150 -20.1 54.8 107.3
C -1.491 0.673 -1.034 -61.1 8.2 -38.6
C -2.724 1.368 -1.154 -25.9 22.7 20.2
C -3.414 1.846 0.031 75.5 -51.6 -40.8
C -2.855 1.547 1.260 71.9 -37.0 -16.3
C -1.628 0.810 1.363 -41.6 3.8 -63.7
H 4.680 -2.271 0.313 11.3 -12.1 -14.8
H 2.356 -0.264 1.439 30.0 -28.7 -49.5
H 2.541 -1.999 -1.082 2.6 -14.6 -7.0
H 1.722 -2.483 0.415 -9.7 -1.9 -3.4
H 1.081 0.045 -1.350 -0.1 -32.1 -3.4
H 0.138 -1.596 -1.343 4.8 12.2 0.9
H -1.074 0.245 -1.893 12.7 -3.1 -30.8
H -3.166 1.571 -2.170 15.6 -5.9 29.5
H -4.290 2.368 0.042 -49.7 29.4 -13.3
H -3.261 1.901 2.149 -19.7 13.4 31.6
H -1.185 0.581 2.290 9.0 -4.1 21.4

## O=C1N[C@@H](c2ccc([N+](=O)[O-])cc2)[C@H]1C(F)F

Energy above the relaxed shape: 25.0 kcal/mol

25
positions, forces
O -0.854 3.418 2.589 0.3 -1.6 3.3
C -0.568 2.316 2.214 -4.7 22.3 8.2
N -1.293 1.174 2.002 -26.9 43.6 -10.4
C -0.196 0.461 1.519 55.6 -140.2 133.3
C -0.216 -0.426 0.375 -14.3 11.8 -46.2
C 0.709 -1.443 0.138 2.9 0.9 5.9
C 0.688 -2.159 -1.049 -2.2 1.7 1.9
C -0.286 -1.847 -1.986 -0.5 0.0 -1.1
N -0.326 -2.606 -3.243 -1.3 0.8 0.0
O -1.207 -2.327 -4.044 0.7 -0.2 0.2
O 0.520 -3.471 -3.408 0.5 -0.3 0.0
C -1.223 -0.848 -1.778 -3.3 -1.1 -0.8
C -1.177 -0.134 -0.588 -1.7 -9.8 -11.0
C 0.738 1.603 1.814 2.5 31.1 -26.6
C 1.440 2.164 0.611 5.1 13.3 3.8
F 0.582 2.311 -0.428 -0.9 -1.1 0.2
F 2.422 1.313 0.209 -0.9 -1.0 0.4
H -2.231 0.941 2.281 1.0 -3.6 -4.8
H 0.085 -0.384 2.478 -10.1 41.3 -53.6
H 1.456 -1.673 0.885 0.2 0.8 0.4
H 1.398 -2.943 -1.255 -0.2 0.1 0.6
H -1.961 -0.641 -2.536 0.4 -0.2 -0.4
H -1.885 0.662 -0.414 0.5 0.7 -0.6
H 1.445 1.549 2.640 -3.8 -9.8 -1.2
H 1.890 3.134 0.814 1.0 0.1 -1.7

## Nc1ccc(C[C@@H](Br)OC(F)(F)F)cc1

Energy above the relaxed shape: 182.7 kcal/mol

24
positions, forces
N -2.374 -2.284 -2.069 67.2 -221.5 -96.3
C -1.479 -1.482 -1.643 35.7 174.8 65.4
C -0.031 -1.578 -1.751 -96.6 -118.2 -44.0
C 0.864 -0.651 -1.382 -156.4 34.2 22.8
C 0.392 0.487 -0.791 -22.4 3.2 22.5
C 1.400 1.436 -0.265 -133.7 87.6 103.3
C 1.792 1.192 1.223 -1.9 -18.0 -7.7
Br 3.071 2.530 1.663 23.7 5.1 6.0
O 0.625 1.572 2.145 65.2 -77.6 -62.0
C 0.437 0.563 3.115 34.0 -18.1 -185.8
F 0.249 -0.796 2.510 24.3 70.0 36.9
F -0.618 0.908 3.549 -171.0 16.2 99.5
F 1.354 0.601 3.935 81.4 -33.1 72.3
C -0.986 0.637 -0.600 -56.9 59.4 -8.4
C -2.095 -0.140 -1.120 488.2 -141.6 -27.0
H -3.256 -2.393 -1.800 -94.8 13.1 40.4
H -2.026 -3.484 -2.191 -22.0 109.3 5.0
H 0.204 -2.659 -2.203 3.7 58.5 22.3
H 1.754 -0.902 -1.508 184.1 -33.7 -21.8
H 0.960 2.692 -0.217 22.1 -85.4 -4.4
H 2.031 1.489 -1.007 108.9 6.6 -64.6
H 2.270 0.087 1.370 -35.5 62.3 3.0
H -1.216 1.679 -0.162 0.0 -41.1 -11.1
H -2.914 0.092 -1.030 -347.3 88.0 33.8

## N#C[C@@H]1COCO1

Energy above the relaxed shape: 4.4 kcal/mol

12
positions, forces
N -1.165 -2.666 0.702 8.7 36.5 -13.8
C -0.978 -1.595 0.262 -16.2 -44.5 15.9
C -0.786 -0.281 -0.352 5.6 -14.7 -30.7
C 0.685 -0.176 -0.876 -4.1 39.1 39.8
O 1.097 1.107 -0.363 -22.0 3.2 14.6
C 0.353 1.240 0.870 19.2 -39.0 -27.1
O -0.951 0.746 0.564 10.2 20.4 12.4
H -1.507 -0.166 -1.194 9.4 -1.1 16.2
H 0.780 -0.142 -1.922 -0.3 -1.9 -28.8
H 1.346 -0.892 -0.437 2.9 -20.9 3.7
H 0.294 2.270 1.150 -0.7 9.9 3.7
H 0.860 0.585 1.623 -12.7 12.9 -5.8